Computed vibrations (gas phase, harmonic):

O=N[C@H](CCCO)c1ccco1, C8H11NO3:

Vibrational wavenumbers, cm⁻¹: 40, 41, 60, 72, 113, 148, 208, 223, 277, 318, 358, 378, 445, 486, 552, 610, 686, 750, 753, 793, 821, 872, 883, 889, 900, 948, 991, 998, 1032, 1098, 1099, 1106, 1129, 1184, 1194, 1227, 1250, 1266, 1285, 1311, 1315, 1345, 1392, 1399, 1425, 1459, 1483, 1491, 1539, 1545, 1583, 1639, 3016, 3044, 3057, 3069, 3079, 3095, 3122, 3260, 3270, 3293, 3860
Zero-point energy: 116.6 kcal/mol
Entropy at 298.15 K (vibrations below 60 cm^-1 counted as 60): 460.6 J/(mol K)
Rotational constants (GHz): 1.675, 0.530, 0.486

C=CCN(C)C(=O)CBr, C6H10BrNO:

Vibrational wavenumbers, cm⁻¹: 58, 64, 83, 105, 119, 157, 182, 317, 325, 406, 450, 514, 562, 573, 670, 765, 774, 909, 923, 948, 982, 1011, 1026, 1076, 1115, 1160, 1182, 1242, 1280, 1310, 1324, 1397, 1439, 1449, 1464, 1486, 1506, 1513, 1534, 1694, 1727, 3036, 3044, 3089, 3098, 3119, 3147, 3160, 3174, 3202, 3244
Zero-point energy: 97.4 kcal/mol
Entropy at 298.15 K (vibrations below 60 cm^-1 counted as 60): 435.5 J/(mol K)
Rotational constants (GHz): 1.708, 0.671, 0.580

CN1[C@H](F)C[C@@H]2N[C@H](C(=O)Cl)C[C@H]21, C8H12ClFN2O:

Vibrational wavenumbers, cm⁻¹: 37, 56, 92, 111, 181, 220, 234, 238, 281, 290, 347, 408, 458, 465, 509, 562, 601, 622, 677, 694, 761, 820, 845, 886, 924, 945, 972, 983, 1020, 1055, 1064, 1104, 1142, 1152, 1162, 1169, 1184, 1230, 1231, 1250, 1263, 1300, 1314, 1322, 1333, 1374, 1379, 1388, 1415, 1426, 1464, 1479, 1495, 1499, 1508, 1520, 1836, 2927, 3016, 3032, 3073, 3076, 3086, 3095, 3103, 3128, 3135, 3141, 3491
Zero-point energy: 128.1 kcal/mol
Entropy at 298.15 K (vibrations below 60 cm^-1 counted as 60): 455.5 J/(mol K)
Rotational constants (GHz): 1.490, 0.374, 0.343

CN1[C@H](F)C[C@@H]2N[C@@H](C(=O)Cl)C[C@H]21, C8H12ClFN2O:

Vibrational wavenumbers, cm⁻¹: 38, 55, 90, 100, 174, 215, 234, 240, 280, 300, 351, 402, 452, 470, 514, 561, 598, 610, 653, 683, 762, 825, 861, 878, 904, 945, 974, 1000, 1032, 1059, 1076, 1101, 1122, 1148, 1161, 1176, 1178, 1220, 1238, 1248, 1284, 1291, 1311, 1317, 1337, 1376, 1377, 1393, 1421, 1437, 1458, 1465, 1494, 1499, 1506, 1519, 1836, 2956, 2981, 3014, 3063, 3067, 3081, 3094, 3100, 3128, 3140, 3141, 3534
Zero-point energy: 128.0 kcal/mol
Entropy at 298.15 K (vibrations below 60 cm^-1 counted as 60): 456.9 J/(mol K)
Rotational constants (GHz): 1.662, 0.363, 0.319

O=C(Cc1ccns1)[C@]12CCNCC[C@H]1CCCCOC2, C16H24N2O2S:

Vibrational wavenumbers, cm⁻¹: 29, 46, 51, 84, 100, 111, 132, 135, 157, 192, 208, 222, 229, 253, 266, 290, 308, 321, 339, 364, 377, 406, 416, 445, 476, 512, 530, 539, 567, 602, 622, 638, 678, 708, 733, 769, 777, 797, 811, 823, 845, 858, 865, 883, 893, 920, 924, 929, 942, 959, 971, 1008, 1017, 1028, 1055, 1059, 1068, 1093, 1105, 1112, 1123, 1137, 1154, 1167, 1181, 1209, 1215, 1228, 1239, 1259, 1263, 1269, 1270, 1280, 1298, 1307, 1314, 1323, 1332, 1336, 1357, 1370, 1376, 1386, 1388, 1400, 1408, 1415, 1418, 1421, 1427, 1454, 1468, 1485, 1487, 1489, 1491, 1493, 1499, 1511, 1512, 1526, 1526, 1558, 1748, 2958, 3002, 3006, 3013, 3019, 3032, 3035, 3036, 3040, 3051, 3054, 3065, 3065, 3069, 3077, 3080, 3081, 3084, 3090, 3096, 3145, 3201, 3232, 3554
Zero-point energy: 244.7 kcal/mol
Entropy at 298.15 K (vibrations below 60 cm^-1 counted as 60): 587.7 J/(mol K)
Rotational constants (GHz): 0.385, 0.244, 0.208

CC(=O)CO[C@](F)(c1ncccc1Cl)C1CCCCCC1, C16H21ClFNO2:

Vibrational wavenumbers, cm⁻¹: 38, 43, 46, 48, 61, 80, 110, 134, 141, 148, 162, 169, 203, 236, 239, 255, 283, 298, 336, 342, 346, 376, 424, 431, 448, 468, 478, 502, 513, 515, 545, 568, 634, 665, 737, 744, 784, 785, 790, 808, 814, 852, 875, 884, 888, 927, 962, 978, 1000, 1002, 1013, 1029, 1035, 1045, 1058, 1072, 1085, 1090, 1105, 1117, 1143, 1153, 1157, 1200, 1210, 1224, 1234, 1249, 1269, 1279, 1283, 1294, 1297, 1311, 1327, 1334, 1358, 1374, 1379, 1389, 1390, 1391, 1396, 1404, 1424, 1459, 1469, 1475, 1479, 1488, 1490, 1491, 1493, 1499, 1510, 1516, 1605, 1623, 1778, 3013, 3020, 3023, 3029, 3031, 3046, 3047, 3050, 3057, 3061, 3064, 3071, 3077, 3081, 3106, 3129, 3134, 3168, 3183, 3205, 3219
Zero-point energy: 219.3 kcal/mol
Entropy at 298.15 K (vibrations below 60 cm^-1 counted as 60): 616.2 J/(mol K)
Rotational constants (GHz): 0.357, 0.241, 0.187